Computed bonds broken and formed (gas phase, 298.15 K, bond dissociation enthalpies in kcal/mol, from a machine-learned potential, ±0.6 kcal/mol)

CC(=O)NN1CCOC(C(C)(C)C)C1 + Br -> CC(C)(C)Br + CC(=O)NN1CCOCC1
Broken: C-C in CC(=O)NN1CCOC(C(C)(C)C)C1 86.5, Br-H in Br 87.2
Formed: C-Br in CC(C)(C)Br 71.1, C-H in CC(=O)NN1CCOCC1 98.1
ΔH = 173.7 - 169.2 = 4.5 kcal/mol